Acidities, computed (isolated molecules, 298.15 K, ±0.6 kcal/mol)

Oc1ccc2c(C3CC3)c[nH]c2c1

ion formed: atom | deprotonation enthalpy (kcal/mol)
Oc1ccc2c(C3CC3)c[n-]c2c1: N | 349.0
[O-]c1ccc2c(C3CC3)c[nH]c2c1: O | 350.3

C=CC(O)=CC(=O)Cc1ccncc1

C=CC(O)=CC(=O)[CH-]c1ccncc1: C | 332.2
C=CC([O-])=CC(=O)Cc1ccncc1: O | 333.4